Distorted molecules, calculated positions (Å) and forces (eV/Å, ±0.009). Atoms in the order of the SMILES, hydrogens last

O=C1N[C@@H](Oc2ccccc2)[C@H]1OC(F)(F)F:

Energy above the relaxed shape: 6.797 eV

Positions:
O1 -1.117 -2.693 -2.879
C2 -0.547 -2.134 -1.996
N3 -0.349 -0.688 -2.124
C4 0.437 -0.544 -0.919
O5 -0.055 -0.238 0.232
C6 -0.356 1.002 0.421
C7 -0.855 1.361 1.760
C8 -1.243 2.488 2.205
C9 -0.866 3.638 1.145
C10 -0.332 3.263 0.001
C11 -0.008 2.036 -0.482
C12 0.574 -2.193 -1.149
O13 0.229 -2.954 0.062
C14 1.254 -3.337 0.812
F15 2.147 -2.373 1.219
F16 0.744 -3.970 1.852
F17 1.993 -4.191 0.421
H18 -0.813 0.083 -2.575
H19 1.574 -0.100 -1.042
H20 -1.229 0.451 2.528
H21 -1.773 2.814 2.866
H22 -1.215 4.813 1.360
H23 -0.194 4.195 -0.727
H24 0.453 1.881 -1.289
H25 1.613 -2.521 -1.478

Forces:
O1 -0.826 -2.303 0.904
C2 -1.330 4.423 -6.264
N3 -0.262 0.396 1.978
C4 5.855 -3.601 -4.342
O5 -1.630 -2.285 2.637
C6 0.373 4.875 1.508
C7 -0.851 -8.472 0.497
C8 5.938 5.354 -10.618
C9 -3.154 0.893 5.169
C10 0.690 5.608 -3.701
C11 -3.890 -2.275 7.738
C12 3.422 -0.225 5.833
O13 0.397 1.039 -1.347
C14 -2.360 3.094 4.149
F15 -1.515 1.059 -0.002
F16 -1.939 1.146 2.457
F17 5.672 -6.078 -6.004
H18 -0.480 -0.295 -0.331
H19 -2.823 -0.508 -0.037
H20 1.444 1.791 -2.494
H21 -5.518 2.638 8.150
H22 1.137 -3.489 -0.599
H23 0.027 -2.147 1.311
H24 3.263 -1.076 -6.341
H25 -1.642 0.440 -0.254

FC(F)/C=C\c1cccc(Cc2ccccc2)c1:

Energy above the relaxed shape: 2.873 eV

Positions:
F1 -0.201 2.360 2.267
C2 -1.170 2.415 1.300
F3 -1.321 3.731 0.989
C4 -2.464 1.885 1.811
C5 -2.935 0.654 1.582
C6 -2.248 -0.428 0.860
C7 -2.666 -1.319 0.056
C8 -2.348 -2.275 -0.691
C9 -0.970 -2.442 -0.590
C10 -0.221 -1.625 0.252
C11 1.281 -1.750 0.343
C12 1.960 -0.649 -0.436
C13 2.237 0.581 0.160
C14 2.796 1.618 -0.580
C15 3.090 1.435 -1.927
C16 2.825 0.210 -2.528
C17 2.262 -0.823 -1.786
C18 -0.875 -0.633 0.982
H19 -0.788 1.900 0.420
H20 -3.056 2.600 2.367
H21 -3.931 0.425 1.943
H22 -4.057 -1.143 -0.058
H23 -2.923 -2.925 -1.337
H24 -0.476 -3.219 -1.159
H25 1.590 -2.721 -0.046
H26 1.589 -1.703 1.388
H27 2.015 0.734 1.209
H28 3.002 2.566 -0.102
H29 3.527 2.239 -2.502
H30 3.056 0.057 -3.573
H31 2.053 -1.774 -2.260
H32 -0.306 -0.024 1.671

Forces:
F1 -0.049 0.000 -0.024
C2 0.077 0.021 -0.030
F3 -0.005 -0.020 0.008
C4 0.070 -0.117 -0.074
C5 -0.433 -0.271 -0.271
C6 4.800 3.491 3.619
C7 -15.005 2.460 -0.648
C8 4.565 -5.094 -3.435
C9 1.137 -1.022 -0.672
C10 0.115 -0.035 0.010
C11 -0.011 0.009 -0.014
C12 0.013 -0.036 -0.036
C13 0.013 0.034 0.012
C14 -0.004 0.005 0.017
C15 0.014 0.036 -0.017
C16 -0.011 -0.035 0.016
C17 0.005 0.034 0.002
C18 1.237 0.732 0.880
H19 -0.008 0.005 0.019
H20 0.000 -0.043 0.015
H21 -0.009 -0.056 -0.033
H22 3.393 -0.399 0.320
H23 -0.306 0.398 0.297
H24 0.203 -0.030 0.007
H25 -0.005 0.009 0.007
H26 0.006 0.001 0.011
H27 0.000 -0.005 -0.003
H28 0.000 -0.015 -0.011
H29 -0.008 -0.013 0.016
H30 0.000 0.003 0.001
H31 -0.003 -0.007 0.000
H32 0.207 -0.037 0.015

C/C(=C/O)S(C)(=O)=O:

Energy above the relaxed shape: 5.027 eV

Positions:
C1 0.822 -1.633 -0.176
C2 0.647 -0.049 -0.393
C3 1.609 0.702 -0.488
O4 1.425 2.047 -0.781
S5 -0.907 0.249 -0.569
C6 -1.496 0.175 1.146
O7 -1.119 1.701 -0.835
O8 -1.949 -0.763 -1.352
H9 2.053 -1.687 -0.285
H10 0.523 -2.171 0.742
H11 0.591 -2.267 -0.889
H12 2.628 0.365 -0.536
H13 0.463 2.549 -0.787
H14 -1.289 0.755 1.886
H15 -1.282 -0.790 1.634
H16 -2.566 0.299 1.306

Forces:
C1 5.786 3.195 2.912
C2 -3.441 -10.918 1.010
C3 3.965 8.427 -2.183
O4 0.093 0.997 0.335
S5 -10.804 1.595 -0.402
C6 -2.232 -5.376 -2.386
O7 0.434 -1.571 -0.654
O8 5.305 3.572 2.841
H9 -2.827 -0.192 0.859
H10 0.099 1.209 0.024
H11 -1.947 -2.202 -4.127
H12 0.335 0.325 0.397
H13 2.599 -3.299 0.201
H14 3.240 4.910 3.521
H15 -0.056 -0.200 -0.803
H16 -0.550 -0.472 -1.546

C=CCCO/C=C\C(C)=O:

Energy above the relaxed shape: 0.270 eV

Positions:
C1 -1.564 -2.999 -1.160
C2 -1.315 -1.821 -0.559
C3 -0.907 -1.731 0.915
C4 0.491 -1.120 1.120
O5 0.438 0.181 0.601
C6 1.631 0.828 0.686
C7 1.848 2.061 0.195
C8 0.920 2.936 -0.534
C9 -0.447 2.465 -0.863
O10 1.369 4.050 -0.919
H11 -1.532 -3.924 -0.602
H12 -1.835 -2.976 -2.175
H13 -1.391 -0.881 -1.076
H14 -0.935 -2.726 1.351
H15 -1.621 -1.145 1.463
H16 1.252 -1.761 0.594
H17 0.764 -1.168 2.158
H18 2.434 0.282 1.191
H19 2.830 2.479 0.370
H20 -0.967 2.263 0.104
H21 -0.989 3.269 -1.430
H22 -0.408 1.533 -1.432

Forces:
C1 0.302 1.272 1.247
C2 0.292 -0.882 1.129
C3 0.460 -0.200 -0.865
C4 -0.503 -2.012 -1.004
O5 0.874 0.503 0.114
C6 -0.185 0.207 -0.115
C7 0.062 -0.167 0.318
C8 1.846 2.089 -0.964
C9 -1.225 0.787 0.203
O10 -1.224 -2.163 0.805
H11 0.062 -0.052 -0.166
H12 -0.337 -0.380 -1.114
H13 0.001 0.094 -0.295
H14 0.138 -0.149 0.019
H15 -0.356 0.468 0.244
H16 -0.598 0.717 0.113
H17 0.039 0.453 0.704
H18 -0.274 0.142 -0.125
H19 -0.050 -0.007 -0.100
H20 0.182 0.016 -0.803
H21 0.541 -0.865 0.539
H22 -0.049 0.131 0.118

COCCC(=O)/C=C/c1ccc(C)cc1:

Energy above the relaxed shape: 10.737 eV

Positions:
C1 0.588 -6.609 0.275
O2 0.570 -5.397 0.733
C3 0.261 -4.163 -0.130
C4 0.404 -2.839 0.382
C5 0.050 -1.789 -0.686
O6 -0.039 -2.073 -1.737
C7 0.006 -0.515 -0.037
C8 -0.136 0.413 -0.805
C9 -0.119 1.842 -0.267
C10 -0.002 2.450 0.866
C11 -0.265 3.629 1.221
C12 -0.378 4.759 0.265
C13 -0.507 6.254 0.729
C14 -0.472 4.230 -1.087
C15 -0.534 2.872 -1.332
H16 1.536 -6.843 -0.388
H17 -0.068 -6.747 -0.296
H18 0.678 -7.418 0.960
H19 1.233 -4.304 -0.948
H20 -0.483 -4.585 -0.880
H21 -0.716 -3.035 1.054
H22 1.096 -2.899 0.927
H23 0.134 -0.458 0.951
H24 -0.064 0.411 -1.964
H25 0.159 1.564 1.827
H26 -0.173 3.945 2.240
H27 -1.152 6.730 -0.021
H28 0.555 6.586 0.528
H29 -0.736 6.180 1.730
H30 -0.601 5.089 -1.904
H31 -0.466 2.758 -2.405

Forces:
C1 11.046 -1.074 2.725
O2 -0.399 6.974 3.833
C3 4.532 -7.801 -6.488
C4 -15.185 -1.858 -4.414
C5 2.991 0.264 13.655
O6 -1.705 -2.749 -13.160
C7 -0.013 -6.055 0.971
C8 0.295 10.794 -5.514
C9 -2.608 0.881 -9.455
C10 1.674 -9.900 6.248
C11 -0.472 10.590 0.647
C12 -0.875 -3.177 0.160
C13 2.640 -2.609 -4.188
C14 -0.727 3.786 1.074
C15 2.473 -0.660 0.740
H16 -0.965 0.597 0.739
H17 -10.171 -2.603 -8.325
H18 -0.356 -0.033 1.431
H19 -1.970 0.453 1.660
H20 -0.152 1.554 1.385
H21 2.926 1.931 -0.727
H22 10.119 0.745 8.087
H23 0.205 0.220 3.568
H24 -0.632 -0.536 2.248
H25 -0.194 2.720 -2.373
H26 -0.136 -0.132 0.560
H27 -0.124 0.247 0.958
H28 -1.191 0.340 0.675
H29 -0.813 0.766 2.000
H30 0.247 -2.383 1.368
H31 -0.463 -1.290 -0.090

C=C[C@@H](C=O)C[C@@H](C=C)C=O:

Energy above the relaxed shape: 0.444 eV

Positions:
C1 2.981 -1.541 -1.409
C2 2.098 -1.450 -0.417
C3 0.689 -0.945 -0.580
C4 -0.228 -2.140 -0.423
O5 -1.023 -2.288 0.474
C6 0.382 0.171 0.414
C7 -0.993 0.810 0.246
C8 -1.262 1.821 1.329
C9 -2.345 1.821 2.104
C10 -1.150 1.529 -1.077
O11 -0.171 1.739 -1.949
H12 2.730 -1.230 -2.414
H13 3.980 -1.914 -1.237
H14 2.377 -1.759 0.585
H15 0.578 -0.588 -1.607
H16 -0.101 -2.919 -1.196
H17 0.450 -0.228 1.427
H18 1.146 0.942 0.308
H19 -1.779 0.052 0.295
H20 -0.508 2.591 1.454
H21 -3.106 1.059 2.003
H22 -2.489 2.575 2.864
H23 -2.169 1.911 -1.272

Forces:
C1 0.009 -0.005 0.024
C2 0.006 0.003 -0.007
C3 -0.028 -0.020 0.018
C4 0.028 0.010 -0.010
O5 -0.008 0.009 0.002
C6 0.030 -0.039 0.011
C7 0.216 0.110 -0.367
C8 0.011 0.099 0.013
C9 -0.002 -0.007 -0.005
C10 4.146 0.851 -3.627
O11 -4.754 -1.009 4.221
H12 -0.011 0.007 -0.017
H13 -0.003 -0.001 -0.001
H14 0.006 -0.005 0.006
H15 -0.006 0.020 -0.008
H16 -0.004 0.003 0.006
H17 -0.009 -0.005 0.011
H18 -0.009 0.006 -0.009
H19 -0.006 -0.001 -0.036
H20 -0.012 -0.016 -0.011
H21 -0.009 -0.002 -0.002
H22 0.008 -0.022 -0.009
H23 0.398 0.011 -0.203